Conformers of N[C@]12SCC[C@@H]1CCSC[C@H]2OC(F)(F)F, computed (gas phase, atoms numbered as in the SMILES, hydrogens last, machine-learned potential, ±0.4 kJ/mol)

conformer: shape | ΔE (kJ/mol)
1: H17-N1-C2-S3 -55°; C10-C11-O12-C13 -95°; C11-O12-C13-F14 -179° | 0.0
2: H17-N1-C2-S3 48°; C10-C11-O12-C13 -105°; C11-O12-C13-F14 177° | 8.0
3: H17-N1-C2-S3 167°; C10-C11-O12-C13 -97°; C11-O12-C13-F14 60° | 8.2
4: H17-N1-C2-S3 -74°; C10-C11-O12-C13 -102°; C11-O12-C13-F14 -65° | 12.6